## Reaction enthalpies from bond strengths, calculated (gas phase, 298.15 K, bond dissociation enthalpies in kcal/mol, ±0.5 kcal/mol)

ClCC1=NNCC1 + F -> FC(Cl)C1=NNCC1 + [H][H]; broken C-H in ClCC1=NNCC1 82.8, F-H in F 136.3; formed C-F in FC(Cl)C1=NNCC1 95.6, H-H in [H][H] 104.1; ΔH 219.1 - 199.7 = 19.4 kcal/mol